**Calculated proton affinities (gas phase, 298.15 K, ±2 kJ/mol)**

C=CC1(C(N)=O)CCC1:

ion formed: atom, proton affinity (kJ/mol)
- C=CC1(C(N)=[OH+])CCC1: O, 899.0

C=CC1(C)CCCN1:

- C=CC1(C)CCC[NH2+]1: N, 963.0

C=CC1(C)CCCSC1:

- C=CC1(C)CCC[SH+]C1: S, 861.0

C=CC1(C=O)Cc2cccc(C=NO)c21:

- C=CC1(C=O)Cc2cccc(C=[NH+]O)c21: N, 924.8

C=CC1(CC)CCCOC(Cl)C1:

- C=CC1(CC)CCC[OH+]C(Cl)C1: O, 823.1